**Ladder of single atoms of O, O17, calculated**

Start (Å):
O (0.04, 0.17, 0.05); O (0.02, 1.16, 0.02); O (-0.00, 2.57, -0.04); O (-0.04, 3.82, 0.01); O (-0.02, 5.03, 0.06); O (-0.04, 6.27, 0.11); O (-0.02, 7.54, 0.06); O (2.76, 0.12, 0.00); O (2.56, 1.20, -0.01); O (2.70, 2.59, 0.07); O (2.66, 3.75, -0.01); O (2.61, 4.90, -0.03); O (2.64, 6.21, -0.08); O (2.60, 7.60, -0.01); O (1.29, 1.53, -0.06); O (1.29, 3.90, 0.03); O (1.37, 6.44, 0.02)

Relaxed: O4, 2 O3, 3 O2 (oxygen) and O
Energy released: 1419 kcal/mol, ±2%

Relaxed positions (Å):
O -0.22 -1.56 0.04
O -0.43 -0.37 0.09
O -0.96 2.66 -0.21
O -0.66 3.92 -0.07
O -1.59 4.78 0.18
O -1.19 7.83 0.23
O -1.06 9.03 0.26
O 3.02 -1.74 0.33
O 3.39 -0.59 0.29
O 4.15 2.82 0.39
O 3.71 3.55 -0.56
O 3.59 4.79 -0.32
O 3.13 7.71 0.07
O 3.48 8.82 -0.43
O 1.60 1.43 0.01
O 0.58 4.31 -0.18
O 1.89 7.44 0.06

Heated to 2200 K, 1.5 ps at each temperature: 3 O3, 3 O2 (oxygen) and 2 O